# Acidities, calculated (isolated molecules, 298.15 K, machine-learned potential, ±0.02 eV)

## ON=CC1CCC(C(F)F)C1

ion formed	atom	deprotonation enthalpy (eV)
[O-]N=CC1CCC(C(F)F)C1	O	15.463

## ON=CC1CCC(S)O1

ion formed	atom	deprotonation enthalpy (eV)
ON=CC1CCC([S-])O1	S	14.929
[O-]N=CC1CCC(S)O1	O	15.461

## ON=CC1CCC2CC12

ion formed	atom	deprotonation enthalpy (eV)
[O-]N=CC1CCC2CC12	O	15.765